# Calculated conformers (isolated molecules, atoms numbered as in the SMILES, hydrogens last, from a machine-learned potential, ±0.1 kcal/mol)

## COC(CN)(OC)C(F)F

{"conformer": "1", "shape": "C1-O2-C3-C4 -58°; O2-C3-C4-N5 -174°; C3-C4-N5-H16 172°; O2-C3-O6-C7 53°; O2-C3-C8-F9 -51°", "energy_above_the_lowest_kcal_per_mol": 0.00}
{"conformer": "2", "shape": "C1-O2-C3-C4 174°; O2-C3-C4-N5 36°; C3-C4-N5-H16 65°; O2-C3-O6-C7 -68°; O2-C3-C8-F9 166°", "energy_above_the_lowest_kcal_per_mol": 0.67}
{"conformer": "3", "shape": "C1-O2-C3-C4 -177°; O2-C3-C4-N5 -64°; C3-C4-N5-H16 -70°; O2-C3-O6-C7 -63°; O2-C3-C8-F9 164°", "energy_above_the_lowest_kcal_per_mol": 0.97}
{"conformer": "4", "shape": "C1-O2-C3-C4 -51°; O2-C3-C4-N5 -58°; C3-C4-N5-H16 152°; O2-C3-O6-C7 51°; O2-C3-C8-F9 179°", "energy_above_the_lowest_kcal_per_mol": 1.07}
{"conformer": "5", "shape": "C1-O2-C3-C4 -56°; O2-C3-C4-N5 80°; C3-C4-N5-H16 176°; O2-C3-O6-C7 48°; O2-C3-C8-F9 71°", "energy_above_the_lowest_kcal_per_mol": 1.71}

## O=[N+]([O-])[C@H]1CC[C@H](Cl)O1

{"conformer": "1", "shape": "O1-N2-C4-C5 -88°", "energy_above_the_lowest_kcal_per_mol": 0.00}
{"conformer": "2", "shape": "O1-N2-C4-C5 91°", "energy_above_the_lowest_kcal_per_mol": 3.29}

## O=S(=O)(N[C@@]12CCCCC[C@H]1CCCCC2)c1nnno1

{"conformer": "1", "shape": "O1-S2-N4-C5 162°; S2-N4-C5-C6 48°; O1-S2-C17-N18 47°", "energy_above_the_lowest_kcal_per_mol": 0.00}
{"conformer": "2", "shape": "O1-S2-N4-C5 -12°; S2-N4-C5-C6 59°; O1-S2-C17-N18 177°", "energy_above_the_lowest_kcal_per_mol": 0.67}
{"conformer": "3", "shape": "O1-S2-N4-C5 -167°; S2-N4-C5-C6 54°; O1-S2-C17-N18 -32°", "energy_above_the_lowest_kcal_per_mol": 1.06}
{"conformer": "4", "shape": "O1-S2-N4-C5 164°; S2-N4-C5-C6 69°; O1-S2-C17-N18 -149°", "energy_above_the_lowest_kcal_per_mol": 1.47}
{"conformer": "5", "shape": "O1-S2-N4-C5 -152°; S2-N4-C5-C6 72°; O1-S2-C17-N18 -108°", "energy_above_the_lowest_kcal_per_mol": 1.80}

## O=S(=O)(N[C@@]12CCCCC[C@@H]1CCCCC2)c1nnno1

{"conformer": "1", "shape": "O1-S2-N4-C5 166°; S2-N4-C5-C6 50°; O1-S2-C17-N18 -137°", "energy_above_the_lowest_kcal_per_mol": 0.00}
{"conformer": "2", "shape": "O1-S2-N4-C5 -165°; S2-N4-C5-C6 66°; O1-S2-C17-N18 -86°", "energy_above_the_lowest_kcal_per_mol": 3.42}
{"conformer": "3", "shape": "O1-S2-N4-C5 164°; S2-N4-C5-C6 50°; O1-S2-C17-N18 -139°", "energy_above_the_lowest_kcal_per_mol": 4.30}
{"conformer": "4", "shape": "O1-S2-N4-C5 -28°; S2-N4-C5-C6 69°; O1-S2-C17-N18 6°", "energy_above_the_lowest_kcal_per_mol": 4.31}
{"conformer": "5", "shape": "O1-S2-N4-C5 -172°; S2-N4-C5-C6 -164°; O1-S2-C17-N18 -143°", "energy_above_the_lowest_kcal_per_mol": 5.40}

## CS(=O)(=O)O/C=C\CCc1ccccc1

{"conformer": "1", "shape": "C1-S2-O5-C6 80°; S2-O5-C6-C7 -145°; C6-C7-C8-C9 120°; C7-C8-C9-C10 -67°; C8-C9-C10-C11 -84°", "energy_above_the_lowest_kcal_per_mol": 0.00}
{"conformer": "2", "shape": "C1-S2-O5-C6 -79°; S2-O5-C6-C7 147°; C6-C7-C8-C9 106°; C7-C8-C9-C10 179°; C8-C9-C10-C11 -96°", "energy_above_the_lowest_kcal_per_mol": 2.69}
{"conformer": "3", "shape": "C1-S2-O5-C6 -80°; S2-O5-C6-C7 149°; C6-C7-C8-C9 98°; C7-C8-C9-C10 -65°; C8-C9-C10-C11 -78°", "energy_above_the_lowest_kcal_per_mol": 2.71}

## C=CCNc1nnc(S)s1

{"conformer": "1", "shape": "C1-C2-C3-N4 -119°; C2-C3-N4-C5 -74°; C3-N4-C5-N6 -12°; N7-C8-S9-H17 1°", "energy_above_the_lowest_kcal_per_mol": 0.00}
{"conformer": "2", "shape": "C1-C2-C3-N4 1°; C2-C3-N4-C5 -71°; C3-N4-C5-N6 150°; N7-C8-S9-H17 -1°", "energy_above_the_lowest_kcal_per_mol": 0.08}
{"conformer": "3", "shape": "C1-C2-C3-N4 120°; C2-C3-N4-C5 174°; C3-N4-C5-N6 -12°; N7-C8-S9-H17 0°", "energy_above_the_lowest_kcal_per_mol": 0.09}
{"conformer": "4", "shape": "C1-C2-C3-N4 4°; C2-C3-N4-C5 -80°; C3-N4-C5-N6 -16°; N7-C8-S9-H17 -1°", "energy_above_the_lowest_kcal_per_mol": 0.55}
{"conformer": "5", "shape": "C1-C2-C3-N4 118°; C2-C3-N4-C5 -64°; C3-N4-C5-N6 148°; N7-C8-S9-H17 -2°", "energy_above_the_lowest_kcal_per_mol": 0.81}